**Calculated reaction thermochemistry (isolated molecules, 298.15 K, from a machine-learned potential, ±0.7 kcal/mol)**

reaction	ΔH (kcal/mol)
CS(=O)(=O)C1CCC(O)CC1 + chlorine, ClCl ⇌ CS(=O)(=O)C1CCC(O)C(Cl)C1 + hydrogen chloride, Cl	-31.9
CS(=O)(=O)C1CCC(O)CC1 + chlorine, ClCl ⇌ O=S(=O)(CCl)C1CCC(O)CC1 + hydrogen chloride, Cl	-23.4
CS(=O)(=O)C1CCC(O)CC1 ⇌ CS(=O)(=O)C1CC=CCC1 + water, O	10.5
CS(=O)(=O)C1CCC(O)CC1 ⇌ CS(=O)(=O)C1CCC(=O)CC1 + hydrogen, [H][H]	16.4
CSCC(N)CS(C)(=O)=O + hydrogen peroxide, OO ⇌ CS(=O)CC(N)CS(C)(=O)=O + water, O	-52.7
CSCC(N)CS(C)(=O)=O + methane, C ⇌ CC(N)CS(C)(=O)=O + dimethyl sulfide, CSC	3.5
CSCC(N)CS(C)(=O)=O + methane, C ⇌ CCS(C)(=O)=O + CSCCN	6.0
CSCC(N)CS(C)(=O)=O + chlorine, ClCl ⇌ CSC(Cl)C(N)CS(C)(=O)=O + hydrogen chloride, Cl	-29.3
CSCC(N)CS(C)(=O)=O + chlorine, ClCl ⇌ CS(=O)(=O)CC(N)CSCCl + hydrogen chloride, Cl	-27.7
NCc1ccnc(Cc2ccccc2)c1 + nitric acid, O[N+](=O)[O-] ⇌ NCc1ccnc(Cc2ccccc2[N+](=O)[O-])c1 + water, O	-29.4
NCc1ccnc(Cc2ccccc2)c1 + chlorine, ClCl ⇌ NC(Cl)c1ccnc(Cc2ccccc2)c1 + hydrogen chloride, Cl	-33.6
NCc1ccnc(Cc2ccccc2)c1 + chlorine, ClCl ⇌ NCc1cc(Cc2ccccc2)ncc1Cl + hydrogen chloride, Cl	-29.3
NCc1ccnc(Cc2ccccc2)c1 + methane, C ⇌ methylamine, CN + Cc1ccnc(Cc2ccccc2)c1	3.9
NCc1ccnc(Cc2ccccc2)c1 + chlorine, ClCl ⇌ NCc1ccnc(C(Cl)c2ccccc2)c1 + hydrogen chloride, Cl	-27.9
NCc1ccnc(Cc2ccccc2)c1 + chlorine, ClCl ⇌ NCc1ccnc(Cc2cccc(Cl)c2)c1 + hydrogen chloride, Cl	-29.8
NCc1ccnc(Cc2ccccc2)c1 + nitric acid, O[N+](=O)[O-] ⇌ NCc1ccnc(Cc2ccccc2)c1[N+](=O)[O-] + water, O	-26.9
CC#CC1C=COC1 + water, O ⇌ CC#CC1COC(O)C1	-16.9
CC#CC1C=COC1 + bromine, BrBr ⇌ CC#CC1COC(Br)C1Br	-27.0
CC#CC1C=COC1 + hydrogen, [H][H] ⇌ CC=CC1C=COC1	-40.0
CC#CC1C=COC1 + hydrogen chloride, Cl ⇌ CC#CC1COC(Cl)C1	-17.2
CC#CC1C=COC1 + chlorine, ClCl ⇌ CC#CC1C=COC1Cl + hydrogen chloride, Cl	-32.2
CC#CC1C=COC1 + hydrogen bromide, Br ⇌ CC#CC1COCC1Br	-13.5
CC#CC1C=COC1 + hydrogen bromide, Br ⇌ CC#CC1COC(Br)C1	-18.8
CC#CC1C=COC1 + chlorine, ClCl ⇌ ClCC#CC1C=COC1 + hydrogen chloride, Cl	-24.3